Deprotonation enthalpies (computed, isolated molecules, 298.15 K, machine-learned potential, ±2 kJ/mol):

c1ccc(C2CCNCC2)cc1:

ion formed: atom; deprotonation enthalpy (kJ/mol)
c1ccc(C2CC[N-]CC2)cc1: N; 1619.8

COC(=O)COc1cccc(C)c1:

COC(=O)[CH-]Oc1cccc(C)c1: C; 1523.5

CCCC(=O)c1cccc(Cc2ccccc2)c1:

CC[CH-]C(=O)c1cccc(Cc2ccccc2)c1: C; 1502.4

CC(=O)CCC(C)N:

CC(=O)[CH-]CC(C)N: C; 1515.9
[CH2-]C(=O)CCC(C)N: C; 1522.7
CC(=O)CCC(C)[NH-]: N; 1618.1

CS(=O)(=O)C1CCN(C(N)=O)C(=O)C1:

CS(=O)(=O)C1[CH-]C(=O)N(C(N)=O)CC1: C; 1428.7
CS(=O)(=O)C1CCN(C([NH-])=O)C(=O)C1: N; 1480.9
[CH2-]S(=O)(=O)C1CCN(C(N)=O)C(=O)C1: C; 1483.3
CS(=O)(=O)[C-]1CCN(C(N)=O)C(=O)C1: C; 1492.4

C#Cc1ccc2nc(S)[nH]c2c1:

C#Cc1ccc2nc([S-])[nH]c2c1: S; 1349.9
C#Cc1ccc2nc(S)[n-]c2c1: N; 1379.2
[C-]#Cc1ccc2nc(S)[nH]c2c1: C; 1548.1

O=C1CC1CF:

O=C1[CH-]C1CF: C; 1499.1
O=C1C[C-]1CF: C; 1501.4

CC#CC1CCC=C1OC(C)=O:

[CH2-]C(=O)OC1=CCCC1C#CC: C; 1526.3